Proton affinities, computed (gas phase, 298.15 K, ±0.5 kcal/mol):

CC(=O)C=C(C)CCO:

| ion formed | atom | proton affinity (kcal/mol) |
| --- | --- | --- |
| CC(=[OH+])C=C(C)CCO | O | 219.2 |

CC(=O)NC(C)=CCN:

| ion formed | atom | proton affinity (kcal/mol) |
| --- | --- | --- |
| CC(=O)NC(C)=CC[NH3+] | N | 235.5 |
| CC(=[OH+])NC(C)=CCN | O | 222.6 |